Bond dissociation enthalpy by substituent, computed (isolated molecules, 298.15 K, machine-learned potential, ±2 kJ/mol)

substituent,molecule,product,bond dissociation enthalpy (kJ/mol)
silyl,[SiH3]C1CCCC1,[SiH3]C1[CH]CCC1 + [H],397
methylthio,CSC1CCCC1,CSC1[CH]CCC1 + [H],402
hydroxymethyl,OCC1CCCC1,OCC1[CH]CCC1 + [H],403
fluoromethyl,FCC1CCCC1,FCC1[CH]CCC1 + [H],404
oxiranyl,C1CCC(C2CO2)C1,[CH]1CCCC1C1CO1 + [H],404
cyanomethyl,N#CCC1CCCC1,N#CCC1[CH]CCC1 + [H],404
methoxymethyl,COCC1CCCC1,COCC1[CH]CCC1 + [H],404
nitro,O=[N+]([O-])C1CCCC1,O=[N+]([O-])C1[CH]CCC1 + [H],405
acetyl,CC(=O)C1CCCC1,CC(=O)C1[CH]CCC1 + [H],406
methoxy,COC1CCCC1,COC1[CH]CCC1 + [H],406
trifluoromethoxy,FC(F)(F)OC1CCCC1,FC(F)(F)OC1[CH]CCC1 + [H],406
acetoxy,CC(=O)OC1CCCC1,CC(=O)OC1[CH]CCC1 + [H],409